# Enthalpies of isomers (computed, isolated molecules, 298.15 K)

## C6H10O4S (±0.9 kJ/mol)

isomer: relative enthalpy (kJ/mol)
- COC(=O)CO/C=C/[S@](C)=O: 0.0
- COC(=O)CO/C=C\[S@](C)=O: 9.7

## C8H14N2O (±2 kJ/mol)

- NC(=O)N1CC[C@H]2CCC[C@H]21: 0.0
- COc1ncc(C(C)(C)C)[nH]1: 94.2
- CNc1cnc(C(C)(C)C)o1: 114.6
- CCOC[C@H](C)c1cnc[nH]1: 115.2
- CC(C)(CCO)c1ccn[nH]1: 135.1
- CN(C)c1cc[nH]c1CCO: 162.8
- CCOC[C@H](C)c1cc[nH]n1: 170.0
- C=CO/N=C\[C@H]1CCCNC1: 337.3

## C5H7F3O3S (±2 kJ/mol)

- C[S@](=O)[C@@H](O)C(=O)CC(F)(F)F: 0.0
- C[S@](=O)CC(=O)[C@@H](O)C(F)(F)F: 3.0
- CS(=O)(=O)[C@H]1C[C@@H]1OC(F)(F)F: 35.5